Calculated positions (Å) and forces (eV/Å, ±0.009), distorted molecules. Atoms in the order of the SMILES, hydrogens last

**C=C[C@H]([C@H]1CO1)[S@](C)=O**

Energy above the relaxed shape: 3.640 eV

atom x y z Fx Fy Fz
C1 1.800 0.146 2.140 7.248 -6.185 1.743
C2 0.884 0.545 1.386 -1.723 4.097 1.759
C3 0.138 -0.040 0.413 -2.534 -7.645 -3.618
C4 0.153 0.625 -0.852 0.360 3.061 -5.442
C5 1.328 0.571 -1.853 -2.114 -5.070 3.892
O6 0.080 -0.144 -2.202 0.548 0.785 2.701
S7 -1.673 -0.350 0.941 1.475 5.487 3.377
C8 -2.241 -1.287 -0.332 -2.015 0.899 -3.623
O9 -2.210 1.195 0.945 0.766 -4.329 -0.636
H10 2.302 -1.073 1.867 -1.413 3.685 1.104
H11 2.441 0.775 2.800 -1.050 -0.722 -0.352
H12 0.588 1.492 1.775 -0.833 1.251 -0.708
H13 0.442 -1.232 0.087 -0.247 2.935 1.309
H14 -0.453 1.597 -0.941 0.813 -1.623 0.299
H15 1.440 1.281 -2.534 1.087 3.322 -2.319
H16 2.160 -0.157 -1.587 -0.958 1.277 -0.495
H17 -2.151 -0.666 -1.266 -0.209 -0.609 0.606
H18 -3.327 -1.364 -0.115 0.613 -0.385 -0.229
H19 -1.763 -2.229 -0.556 0.188 -0.232 0.632

**C[Si](C)(C)[C@H]1C[C@@H]1c1ccco1**

Energy above the relaxed shape: 1.693 eV

atom x y z Fx Fy Fz
C1 3.275 -0.786 -0.328 0.224 -1.226 -1.159
Si2 1.762 0.175 -0.690 -1.175 -0.353 -0.243
C3 1.204 -0.088 -2.463 1.351 -0.045 -0.971
C4 2.045 1.968 -0.397 -1.436 1.386 -1.736
C5 0.420 -0.476 0.439 1.262 1.629 -2.042
C6 0.115 0.072 1.717 3.809 4.274 4.354
C7 -0.758 0.430 0.655 -3.735 -1.330 -0.548
C8 -2.154 -0.161 0.733 0.601 4.130 -2.195
C9 -2.659 -1.265 1.227 -1.659 -0.267 -0.292
C10 -4.077 -1.249 1.005 -1.412 -1.862 0.715
C11 -4.391 -0.091 0.436 1.247 2.758 -1.987
O12 -3.184 0.702 0.160 -0.295 -3.433 2.030
H13 3.570 -0.616 0.691 0.203 -0.261 0.543
H14 4.083 -0.448 -0.980 0.110 -0.097 0.066
H15 3.096 -1.885 -0.560 0.311 1.272 0.560
H16 0.318 0.466 -2.767 -0.242 -0.175 0.285
H17 1.071 -1.184 -2.654 0.044 0.934 -0.055
H18 2.014 0.319 -3.169 -0.903 -0.813 0.919
H19 2.795 2.317 -1.134 -0.087 -0.108 0.599
H20 2.326 2.190 0.598 0.633 0.318 0.999
H21 1.129 2.628 -0.617 1.103 -1.104 0.290
H22 0.126 -1.438 0.314 -0.674 -2.860 -0.499
H23 -0.222 -0.498 2.555 -0.150 -0.320 0.233
H24 0.850 1.049 2.063 -1.991 -2.928 -0.631
H25 -0.785 1.406 0.294 0.203 1.368 -0.611
H26 -2.096 -2.022 1.626 1.044 -1.661 0.980
H27 -4.825 -2.073 1.230 1.231 1.302 -0.218
H28 -5.262 0.377 -0.039 0.383 -0.527 0.611

**C=C[C@H](O/C=C/c1ccco1)c1ccc(Cl)cc1**

Energy above the relaxed shape: 7.220 eV

atom x y z Fx Fy Fz
C1 2.998 1.614 2.481 -4.667 -0.359 -0.425
C2 1.619 1.854 2.157 8.837 0.783 3.032
C3 0.838 1.017 1.463 -2.443 -4.084 -7.143
O4 1.429 -0.245 1.136 4.056 3.262 2.410
C5 0.815 -1.250 0.716 -5.468 -6.432 -1.102
C6 -0.612 -1.365 0.454 4.308 -1.699 0.186
C7 -1.214 -2.724 0.051 -1.420 15.162 2.462
C8 -2.468 -2.762 -0.279 2.606 -9.343 -0.589
C9 -2.583 -4.192 -0.581 1.184 -1.211 -0.051
C10 -1.294 -4.721 -0.394 -3.310 3.790 -0.174
O11 -0.475 -3.633 0.015 4.831 -10.477 -0.803
C12 0.452 1.560 0.009 2.215 -0.274 0.854
C13 -0.683 2.225 -0.038 -3.952 3.015 -3.594
C14 -1.128 2.840 -1.397 -3.507 1.025 4.066
C15 -0.270 2.762 -2.384 0.825 -0.122 -0.592
Cl16 -0.642 3.495 -3.878 0.198 0.118 -0.712
C17 0.970 2.089 -2.180 -0.739 3.699 -10.606
C18 1.380 1.466 -1.215 -4.310 -1.454 10.498
H19 3.344 0.580 2.431 0.198 0.545 -0.177
H20 3.513 2.364 3.033 0.487 0.325 0.077
H21 1.271 2.810 2.238 -0.948 2.406 0.525
H22 -0.096 0.809 1.836 -2.271 -0.410 1.556
H23 1.462 -2.293 0.796 -1.628 2.896 -0.536
H24 -1.221 -0.492 0.449 -0.442 0.301 -0.062
H25 -3.166 -2.173 -0.400 -6.122 6.130 -0.732
H26 -3.468 -4.792 -0.897 0.966 0.699 0.331
H27 -0.896 -5.635 -0.400 1.567 -3.128 -0.098
H28 -1.475 2.492 0.692 1.189 -0.858 0.195
H29 -2.226 3.488 -1.494 3.461 -2.156 0.352
H30 1.610 2.021 -3.096 -0.559 0.430 0.570
H31 2.189 1.009 -0.941 4.861 -2.580 0.286